Molecules relaxed and distorted, computed positions (Å). Atoms in the order of the SMILES, hydrogens last

Fc1ccc(N2C=CNC=C2)cc1

Relaxed:
22
positions
F -0.227 -4.646 1.138
C -0.125 -3.332 0.853
C 0.842 -2.904 -0.034
C 0.946 -1.551 -0.329
C 0.088 -0.616 0.267
N 0.203 0.740 -0.006
C -0.625 1.710 0.597
C -0.942 2.818 -0.076
N -0.470 3.003 -1.391
C 0.765 2.370 -1.636
C 1.092 1.259 -0.971
C -0.899 -1.089 1.145
C -1.002 -2.442 1.441
H 1.503 -3.623 -0.496
H 1.693 -1.235 -1.040
H -0.916 1.567 1.625
H -1.520 3.612 0.368
H -0.519 3.951 -1.718
H 1.436 2.832 -2.342
H 2.055 0.790 -1.093
H -1.609 -0.408 1.586
H -1.765 -2.804 2.113

9.2 kcal/mol higher:
22
positions
F -0.233 -4.672 1.145
C -0.120 -3.364 0.875
C 0.865 -2.888 -0.008
C 0.950 -1.599 -0.328
C 0.087 -0.644 0.276
N 0.187 0.701 -0.036
C -0.610 1.714 0.574
C -0.918 2.822 -0.033
N -0.466 2.999 -1.384
C 0.764 2.388 -1.654
C 1.088 1.270 -0.989
C -0.913 -1.077 1.123
C -1.033 -2.430 1.445
H 1.480 -3.622 -0.471
H 1.694 -1.227 -1.048
H -0.901 1.578 1.607
H -1.578 3.611 0.370
H -0.508 3.987 -1.741
H 1.435 2.856 -2.375
H 2.084 0.783 -1.054
H -1.612 -0.376 1.536
H -1.771 -2.832 2.121

COC(=O)N(C(=O)O)c1ccc(F)cc1

Relaxed:
23
positions
C -1.938 2.660 0.078
O -1.102 1.491 0.063
C -1.145 0.774 1.177
O -1.837 1.066 2.138
N -0.321 -0.325 1.112
C -0.168 -1.257 2.187
O 0.578 -2.184 2.070
O -0.888 -1.012 3.265
C 0.452 -0.586 -0.071
C 1.746 -0.095 -0.166
C 2.499 -0.349 -1.304
C 1.928 -1.097 -2.318
F 2.651 -1.346 -3.420
C 0.643 -1.603 -2.239
C -0.099 -1.343 -1.095
H -2.977 2.375 0.209
H -1.638 3.323 0.884
H -1.782 3.128 -0.886
H -1.416 -0.195 3.121
H 2.163 0.477 0.651
H 3.510 0.015 -1.409
H 0.245 -2.189 -3.053
H -1.104 -1.727 -0.994

178.3 kcal/mol higher:
23
positions
C -1.961 2.624 -0.013
O -1.039 1.440 0.147
C -1.123 0.675 1.102
O -1.765 1.064 2.112
N -0.313 -0.373 1.149
C -0.141 -1.110 2.225
O 0.602 -2.228 2.035
O -0.917 -1.021 3.262
C 0.472 -0.604 0.010
C 1.684 -0.036 -0.330
C 2.517 -0.298 -1.344
C 1.874 -1.132 -2.255
F 2.627 -1.327 -3.345
C 0.705 -1.630 -2.070
C -0.102 -1.547 -1.234
H -2.988 2.453 0.349
H -1.630 3.280 0.869
H -1.635 3.082 -0.744
H -1.435 -0.176 3.128
H 2.240 0.492 0.747
H 3.664 0.111 -1.445
H 0.219 -2.146 -3.041
H -1.099 -1.874 -0.967

C=C[C@@H](CCl)C[C@@H](Br)C=C

7.1 kcal/mol higher:
22
positions
C 1.688 2.089 0.442
C 0.742 1.699 -0.376
C -0.584 1.140 0.128
C -1.763 1.939 -0.467
Cl -1.889 1.784 -2.259
C -0.742 -0.326 -0.155
C 0.270 -1.219 0.549
Br -0.048 -1.013 2.497
C 0.180 -2.667 0.191
C 1.168 -3.363 -0.268
H 1.528 2.109 1.564
H 2.613 2.477 0.091
H 0.848 1.701 -1.417
H -0.657 1.320 1.206
H -2.724 1.582 -0.080
H -1.701 3.014 -0.310
H -1.774 -0.661 0.060
H -0.624 -0.519 -1.245
H 1.260 -0.830 0.411
H -0.875 -3.095 0.335
H 2.132 -2.920 -0.363
H 0.998 -4.401 -0.549

Relaxed:
22
positions
C 1.679 2.111 0.452
C 0.712 1.689 -0.361
C -0.613 1.172 0.115
C -1.776 1.954 -0.477
Cl -1.885 1.795 -2.259
C -0.762 -0.326 -0.159
C 0.247 -1.198 0.565
Br -0.020 -1.041 2.517
C 0.132 -2.634 0.202
C 1.151 -3.352 -0.267
H 1.551 2.106 1.526
H 2.621 2.470 0.064
H 0.866 1.696 -1.435
H -0.676 1.328 1.196
H -2.724 1.596 -0.083
H -1.674 3.015 -0.272
H -1.772 -0.653 0.103
H -0.631 -0.510 -1.229
H 1.261 -0.836 0.412
H -0.850 -3.080 0.315
H 2.137 -2.919 -0.375
H 1.025 -4.386 -0.549